Computed enthalpies of homolysis (gas phase, 298.15 K, from a machine-learned potential, ±0.5 kcal/mol):

**O=C1NC(=O)C(c2ccco2)C1Cl**

| bond | radicals formed | enthalpy of homolysis (kcal/mol) |
| --- | --- | --- |
| C-Cl | O=C1[CH]C(c2ccco2)C(=O)N1 + [Cl] (chlorine atom) | 75.0 |
| C-H | O=C1NC(=O)C(Cl)[C]1c1ccco1 + [H] (hydrogen atom) | 76.8 |
| C-H | O=C1NC(=O)C(c2ccco2)[C]1Cl + [H] (hydrogen atom) | 89.8 |
| C-C | O=C1[CH]C(Cl)C(=O)N1 + [c]1ccco1 | 105.7 |
| C-H | O=C1NC(=O)C(c2c[c]co2)C1Cl + [H] (hydrogen atom) | 120.4 |
| C-H | O=C1NC(=O)C(c2cc[c]o2)C1Cl + [H] (hydrogen atom) | 120.5 |
| C-H | O=C1NC(=O)C(c2[c]cco2)C1Cl + [H] (hydrogen atom) | 120.6 |
| N-H | O=C1[N]C(=O)C(c2ccco2)C1Cl + [H] (hydrogen atom) | 122.8 |

**O=CC1CC(=O)NC1=O**

| bond | radicals formed | enthalpy of homolysis (kcal/mol) |
| --- | --- | --- |
| C-C | [CH]=O (formyl radical) + O=C1[CH]CC(=O)N1 | 76.6 |
| C-H | O=C[C]1CC(=O)NC1=O + [H] (hydrogen atom) | 88.4 |
| C-H | O=[C]C1CC(=O)NC1=O + [H] (hydrogen atom) | 92.3 |
| C-H | O=CC1[CH]C(=O)NC1=O + [H] (hydrogen atom) | 96.9 |
| N-H | O=CC1CC(=O)[N]C1=O + [H] (hydrogen atom) | 122.9 |

**C#CC1NC(=O)NC1=O**

| bond | radicals formed | enthalpy of homolysis (kcal/mol) |
| --- | --- | --- |
| C-H | C#C[C]1NC(=O)NC1=O + [H] (hydrogen atom) | 75.5 |
| C-C | [C]#C + O=C1[CH]NC(=O)N1 | 105.7 |
| N-H | C#CC1[N]C(=O)NC1=O + [H] (hydrogen atom) | 108.9 |
| N-H | C#CC1NC(=O)[N]C1=O + [H] (hydrogen atom) | 120.0 |
| C-H | [C]#CC1NC(=O)NC1=O + [H] (hydrogen atom) | 134.1 |